Enthalpies of isomers, calculated (gas phase, 298.15 K)

**C11H18NOP (±3 kJ/mol)**

| isomer | ΔH relative to the lowest isomer listed (kJ/mol) |
| --- | --- |
| COc1ccc([C@@H](N)CP(C)C)cc1 | 164 |
| CC(C)(C)c1cccnc1P(C)(C)=O | 0 |
| CP(C)C[C@@H](CO)c1ccc(N)cc1 | 120 |
| CP(C)C[C@@H](CN)Oc1ccccc1 | 162 |

**C7H7Cl (±0.8 kJ/mol)**

| isomer | ΔH relative to the lowest isomer listed (kJ/mol) |
| --- | --- |
| C=C(Cl)/C=C\C#CC | 12 |
| C=C(Cl)/C=C/C#CC | 0 |

**C16H32NO2P (±1.3 kJ/mol)**

| isomer | ΔH relative to the lowest isomer listed (kJ/mol) |
| --- | --- |
| CN(C)CO[C@@H]1CC[C@@H]2OCCCC[C@@H]2C[C@H]1P(C)C | 0 |
| CN(C)CO[C@@H]1CC[C@H]2OCCCC[C@@H]2C[C@@H]1P(C)C | 0 |
| CN(C)CO[C@@H]1CC[C@@H]2OCCCC[C@H]2C[C@H]1P(C)C | 2 |
| CN(C)CO[C@@H]1CC[C@@H]2OCCCC[C@@H]2C[C@@H]1P(C)C | 6 |

**C10H9NO (±2 kJ/mol)**

| isomer | ΔH relative to the lowest isomer listed (kJ/mol) |
| --- | --- |
| C/C(C#N)=C\Oc1ccccc1 | 16 |
| C/C(=C\C#N)Oc1ccccc1 | 0 |

**C13H18NOP (±1.1 kJ/mol)**

| isomer | ΔH relative to the lowest isomer listed (kJ/mol) |
| --- | --- |
| C=C[C@@H](OC/C=C\c1ccncc1)P(C)C | 9 |
| C=C[C@@H](OC/C=C/c1ccncc1)P(C)C | 0 |

**C7H15NO4 (±2 kJ/mol)**

| isomer | ΔH relative to the lowest isomer listed (kJ/mol) |
| --- | --- |
| COCC[C@@](O)(NC(C)=O)OC | 17 |
| COC[C@@H](O)[C@H](O)CNC(C)=O | 17 |
| CC(=O)O[C@@H](O)[C@H](O)CN(C)C | 16 |
| COCC[C@@H](O)[C@@H](O)NC(C)=O | 0 |
| CN(C)C[C@@H](O)[C@H](O)CC(=O)O | 1 |
| COC(=O)[C@@](O)(CN(C)C)OC | 85 |